**Isomers of C10H7F6NO (calculated, isolated molecules, 298.15 K, from a machine-learned potential, ±0.012 eV)**

isomer	relative enthalpy (eV)
FC(F)(F)O[N@]1C[C@@H]1c1ccc(C(F)(F)F)cc1	0.010
FC(F)(F)O[N@]1C[C@H]1c1ccc(C(F)(F)F)cc1	0.000